Conformers, computed (gas phase, atoms numbered as in the SMILES, hydrogens last, machine-learned potential, ±0.4 kJ/mol):

CC(=O)NCCP(C)C

| conformer | shape | ΔE (kJ/mol) |
| --- | --- | --- |
| 1 | C1-C2-N4-C5 -171°; C2-N4-C5-C6 82°; N4-C5-C6-P7 65°; C5-C6-P7-C8 -177° | 0.00 |
| 2 | C1-C2-N4-C5 174°; C2-N4-C5-C6 166°; N4-C5-C6-P7 59°; C5-C6-P7-C8 176° | 0.64 |
| 3 | C1-C2-N4-C5 -177°; C2-N4-C5-C6 71°; N4-C5-C6-P7 58°; C5-C6-P7-C8 -91° | 0.88 |
| 4 | C1-C2-N4-C5 176°; C2-N4-C5-C6 -78°; N4-C5-C6-P7 179°; C5-C6-P7-C8 -174° | 0.94 |
| 5 | C1-C2-N4-C5 -176°; C2-N4-C5-C6 77°; N4-C5-C6-P7 -179°; C5-C6-P7-C8 -79° | 3.51 |

COCBO

| conformer | shape | ΔE (kJ/mol) |
| --- | --- | --- |
| 1 | C1-O2-C3-B4 179°; O2-C3-B4-O5 0°; C3-B4-O5-H12 0°; hydrogen bond O5-H···O2 2.11 Å | 0.00 |
| 2 | C1-O2-C3-B4 75°; O2-C3-B4-O5 -1°; C3-B4-O5-H12 178° | 22.18 |
| 3 | C1-O2-C3-B4 -73°; O2-C3-B4-O5 177°; C3-B4-O5-H12 177° | 23.07 |

O=[N+]([O-])CC[C@H](Br)CO

| conformer | shape | ΔE (kJ/mol) |
| --- | --- | --- |
| 1 | O1-N2-C4-C5 -16°; N2-C4-C5-C6 -65°; C4-C5-C6-Br7 -61°; C5-C6-C8-O9 56°; C6-C8-O9-H17 66° | 0.00 |
| 2 | O1-N2-C4-C5 -152°; N2-C4-C5-C6 75°; C4-C5-C6-Br7 59°; C5-C6-C8-O9 -62°; C6-C8-O9-H17 84°; hydrogen bond O9-H···O3 2.04 Å | 1.03 |
| 3 | O1-N2-C4-C5 -100°; N2-C4-C5-C6 59°; C4-C5-C6-Br7 179°; C5-C6-C8-O9 51°; C6-C8-O9-H17 66° | 2.36 |
| 4 | O1-N2-C4-C5 -95°; N2-C4-C5-C6 -174°; C4-C5-C6-Br7 -61°; C5-C6-C8-O9 57°; C6-C8-O9-H17 66° | 6.49 |
| 5 | O1-N2-C4-C5 95°; N2-C4-C5-C6 -67°; C4-C5-C6-Br7 -69°; C5-C6-C8-O9 -62°; C6-C8-O9-H17 -78° | 6.64 |

C=C(C)[C@H](CC=O)COC

| conformer | shape | ΔE (kJ/mol) |
| --- | --- | --- |
| 1 | C1-C2-C4-C5 -113°; C2-C4-C5-C6 168°; C4-C5-C6-O7 -6°; C2-C4-C8-O9 81°; C4-C8-O9-C10 179° | 0.00 |
| 2 | C1-C2-C4-C5 -118°; C2-C4-C5-C6 171°; C4-C5-C6-O7 138°; C2-C4-C8-O9 -171°; C4-C8-O9-C10 -171° | 1.22 |
| 3 | C1-C2-C4-C5 21°; C2-C4-C5-C6 165°; C4-C5-C6-O7 -5°; C2-C4-C8-O9 71°; C4-C8-O9-C10 -179° | 1.85 |
| 4 | C1-C2-C4-C5 -108°; C2-C4-C5-C6 162°; C4-C5-C6-O7 -3°; C2-C4-C8-O9 -49°; C4-C8-O9-C10 -69° | 3.49 |
| 5 | C1-C2-C4-C5 -131°; C2-C4-C5-C6 58°; C4-C5-C6-O7 -125°; C2-C4-C8-O9 70°; C4-C8-O9-C10 -180° | 3.67 |